Computed conformers (gas phase, atoms numbered as in the SMILES, hydrogens last, from a machine-learned potential, ±0.1 kcal/mol):

O=C(Oc1cnccc1CO)[C@H]1CCCSCC1:

conformer,shape,relative energy (kcal/mol)
1,O1-C2-O3-C4 -1°; C2-O3-C4-C5 -115°; C8-C9-C10-O11 76°; C9-C10-O11-H24 58°; O1-C2-C12-C13 -102°; hydrogen bond O11-H···O1 2.03 Å,0.00
2,O1-C2-O3-C4 -2°; C2-O3-C4-C5 -116°; C8-C9-C10-O11 75°; C9-C10-O11-H24 60°; O1-C2-C12-C13 -101°; hydrogen bond O11-H···O1 2.05 Å,0.79
3,O1-C2-O3-C4 -6°; C2-O3-C4-C5 93°; C8-C9-C10-O11 -124°; C9-C10-O11-H24 43°; O1-C2-C12-C13 -101°,1.28
4,O1-C2-O3-C4 5°; C2-O3-C4-C5 -93°; C8-C9-C10-O11 125°; C9-C10-O11-H24 -42°; O1-C2-C12-C13 -16°,1.88
5,O1-C2-O3-C4 1°; C2-O3-C4-C5 117°; C8-C9-C10-O11 -74°; C9-C10-O11-H24 -63°; O1-C2-C12-C13 25°; hydrogen bond O11-H···O1 2.03 Å,2.32

O=C(Oc1cnccc1/N=C/c1csnn1)[C@]12CCC[C@H]1OC2:

conformer,shape,relative energy (kcal/mol)
1,O1-C2-O3-C4 -21°; C2-O3-C4-C5 126°; C8-C9-N10-C11 -40°; N10-C11-C12-C13 12°; O1-C2-C17-C18 -111°,0.00
2,O1-C2-O3-C4 -11°; C2-O3-C4-C5 118°; C8-C9-N10-C11 -50°; N10-C11-C12-C13 1°; O1-C2-C17-C18 -16°,2.80
3,O1-C2-O3-C4 1°; C2-O3-C4-C5 -107°; C8-C9-N10-C11 -127°; N10-C11-C12-C13 -1°; O1-C2-C17-C18 -111°,3.03
4,O1-C2-O3-C4 -2°; C2-O3-C4-C5 107°; C8-C9-N10-C11 129°; N10-C11-C12-C13 0°; O1-C2-C17-C18 83°,3.19
5,O1-C2-O3-C4 8°; C2-O3-C4-C5 -65°; C8-C9-N10-C11 -130°; N10-C11-C12-C13 -3°; O1-C2-C17-C18 -102°,3.24

O=C(Oc1cnccc1/N=C\c1csnn1)[C@]12CCC[C@H]1OC2:

conformer,shape,relative energy (kcal/mol)
1,O1-C2-O3-C4 8°; C2-O3-C4-C5 -112°; C8-C9-N10-C11 68°; N10-C11-C12-C13 22°; O1-C2-C17-C18 113°,0.00
2,O1-C2-O3-C4 -7°; C2-O3-C4-C5 112°; C8-C9-N10-C11 -70°; N10-C11-C12-C13 -20°; O1-C2-C17-C18 79°,0.02
3,O1-C2-O3-C4 2°; C2-O3-C4-C5 -69°; C8-C9-N10-C11 -120°; N10-C11-C12-C13 19°; O1-C2-C17-C18 -115°,1.10
4,O1-C2-O3-C4 3°; C2-O3-C4-C5 -96°; C8-C9-N10-C11 -117°; N10-C11-C12-C13 20°; O1-C2-C17-C18 -106°,1.13
5,O1-C2-O3-C4 2°; C2-O3-C4-C5 -65°; C8-C9-N10-C11 -117°; N10-C11-C12-C13 18°; O1-C2-C17-C18 -112°,1.18

O=C(Oc1cnccn1)[C@H]1CC[C@H]2CCCNCN[C@H]2CC1:

conformer,shape,relative energy (kcal/mol)
1,O1-C2-O3-C4 4°; C2-O3-C4-C5 -60°; O1-C2-C10-C11 -107°,0.00
2,O1-C2-O3-C4 -1°; C2-O3-C4-C5 -59°; O1-C2-C10-C11 -25°,0.34
3,O1-C2-O3-C4 -12°; C2-O3-C4-C5 111°; O1-C2-C10-C11 -14°,1.18
4,O1-C2-O3-C4 2°; C2-O3-C4-C5 -60°; O1-C2-C10-C11 117°,1.64
5,O1-C2-O3-C4 -3°; C2-O3-C4-C5 -59°; O1-C2-C10-C11 -28°,2.43

O=C(Oc1cnccn1)[C@H]1CC[C@H]2CCCNCN[C@@H]2CC1:

conformer,shape,relative energy (kcal/mol)
1,O1-C2-O3-C4 4°; C2-O3-C4-C5 -63°; O1-C2-C10-C11 -95°,0.00
2,O1-C2-O3-C4 -5°; C2-O3-C4-C5 91°; O1-C2-C10-C11 -15°,0.11
3,O1-C2-O3-C4 -2°; C2-O3-C4-C5 86°; O1-C2-C10-C11 132°,1.00
4,O1-C2-O3-C4 -3°; C2-O3-C4-C5 73°; O1-C2-C10-C11 -22°,2.31
5,O1-C2-O3-C4 1°; C2-O3-C4-C5 -58°; O1-C2-C10-C11 -87°,2.41

O=C(Oc1cnccn1)[C@H]1CC[C@@H]2CCCNCN[C@H]2CC1:

conformer,shape,relative energy (kcal/mol)
1,O1-C2-O3-C4 0°; C2-O3-C4-C5 63°; O1-C2-C10-C11 -99°,0.00
2,O1-C2-O3-C4 1°; C2-O3-C4-C5 58°; O1-C2-C10-C11 109°,0.46
3,O1-C2-O3-C4 12°; C2-O3-C4-C5 -112°; O1-C2-C10-C11 -116°,2.47
4,O1-C2-O3-C4 1°; C2-O3-C4-C5 63°; O1-C2-C10-C11 -113°,2.56
5,O1-C2-O3-C4 162°; C2-O3-C4-C5 130°; O1-C2-C10-C11 -13°,2.94